Proton affinities, calculated (gas phase, 298.15 K, machine-learned potential, ±3 kJ/mol)

CC(=O)CC=Cc1cccc(N)c1

| ion formed | atom | proton affinity (kJ/mol) |
| --- | --- | --- |
| CC(=O)CC=Cc1cccc([NH3+])c1 | N | 914.0 |
| CC(=[OH+])CC=Cc1cccc(N)c1 | O | 871.5 |

CC(=O)CC=Cc1cccc(NC(C)=O)c1

| ion formed | atom | proton affinity (kJ/mol) |
| --- | --- | --- |
| CC(=O)Nc1cccc(C=CCC(C)=[OH+])c1 | O | 936.3 |
| CC(=O)CC=Cc1cccc(NC(C)=[OH+])c1 | O | 920.4 |

CC(=O)CC=Cc1cccc(O)c1

| ion formed | atom | proton affinity (kJ/mol) |
| --- | --- | --- |
| CC(=[OH+])CC=Cc1cccc(O)c1 | O | 858.9 |
| CC(=O)CC=Cc1cccc([OH2+])c1 | O | 760.6 |

CC(=O)CC=Cc1cccc(S(C)(=O)=O)c1

| ion formed | atom | proton affinity (kJ/mol) |
| --- | --- | --- |
| CC(=O)CC=Cc1cccc(S(C)(=O)=[OH+])c1 | O | 885.0 |
| CC(=[OH+])CC=Cc1cccc(S(C)(=O)=O)c1 | O | 882.5 |

CC(=O)CC=Cc1cccc([N+](=O)[O-])c1

| ion formed | atom | proton affinity (kJ/mol) |
| --- | --- | --- |
| CC(=[OH+])CC=Cc1cccc([N+](=O)[O-])c1 | O | 849.0 |

CC(=O)Cc1cccc(C=CF)c1

| ion formed | atom | proton affinity (kJ/mol) |
| --- | --- | --- |
| CC(=[OH+])Cc1cccc(C=CF)c1 | O | 841.3 |

CC(=O)NC=Cc1cccc(-c2cccs2)c1

| ion formed | atom | proton affinity (kJ/mol) |
| --- | --- | --- |
| CC(=[OH+])NC=Cc1cccc(-c2cccs2)c1 | O | 903.0 |

CC(=O)NC=Cc1cccc(N(C)C)c1

| ion formed | atom | proton affinity (kJ/mol) |
| --- | --- | --- |
| CC(=O)NC=Cc1cccc([NH+](C)C)c1 | N | 956.4 |
| CC(=[OH+])NC=Cc1cccc(N(C)C)c1 | O | 906.4 |

CC(=O)Nc1cccc(C=CCF)c1

| ion formed | atom | proton affinity (kJ/mol) |
| --- | --- | --- |
| CC(=[OH+])Nc1cccc(C=CCF)c1 | O | 900.7 |

CC(=O)Nc1cccc(C=CN(C)C)c1

| ion formed | atom | proton affinity (kJ/mol) |
| --- | --- | --- |
| CC(=O)Nc1cccc(C=C[NH+](C)C)c1 | N | 983.4 |
| CC(=[OH+])Nc1cccc(C=CN(C)C)c1 | O | 928.0 |

CC(=O)Nc1cccc(C=C[N+](=O)[O-])c1

| ion formed | atom | proton affinity (kJ/mol) |
| --- | --- | --- |
| CC(=[OH+])Nc1cccc(C=C[N+](=O)[O-])c1 | O | 889.5 |

CC(=O)Nc1cccc(C=Cc2ccncc2)c1

| ion formed | atom | proton affinity (kJ/mol) |
| --- | --- | --- |
| CC(=O)Nc1cccc(C=Cc2cc[nH+]cc2)c1 | N | 985.7 |
| CC(=[OH+])Nc1cccc(C=Cc2ccncc2)c1 | O | 893.1 |